# Calculated electron affinities of radicals (gas phase, 298.15 K, ±0.02 eV)

radical	anion	electron affinity (eV)
C=CC1[CH]C(=O)N(S(C)(=O)=O)CC1	C=CC1[CH-]C(=O)N(S(C)(=O)=O)CC1	2.361
[CH2]S(=O)(=O)N1CCC(C=C)CC1=O	C=CC1CCN(S([CH2-])(=O)=O)C(=O)C1	2.518